**Computed bond strengths (gas phase, 298.15 K, ±3 kJ/mol)**

CC(C)(C)C1CCC(OC(=O)c2ncon2)C1:

bond: radicals formed | bond dissociation enthalpy (kJ/mol)
C-C: methyl radical, [CH3] + C[C](C)C1CCC(OC(=O)c2ncon2)C1 | 363
C-C: tert-butyl radical, C[C](C)C + O=C(OC1C[CH]CC1)c1ncon1 | 348
C-O: CC(C)(C)C1C[CH]CC1 + [O]C(=O)c1ncon1 | 385
C-O: CC(C)(C)C1CCC([O])C1 + O=[C]c1ncon1 | 424
C-C: CC(C)(C)C1CCC(O[C]=O)C1 + [c]1ncon1 | 448
C-H: [CH2]C(C)(C)C1CCC(OC(=O)c2ncon2)C1 + hydrogen atom, [H] | 427
C-H: CC(C)(C)[C]1CCC(OC(=O)c2ncon2)C1 + hydrogen atom, [H] | 397
C-H: CC(C)(C)C1[CH]CC(OC(=O)c2ncon2)C1 + hydrogen atom, [H] | 405
C-H: CC(C)(C)C1C[CH]C(OC(=O)c2ncon2)C1 + hydrogen atom, [H] | 408
C-H: CC(C)(C)C1CC[C](OC(=O)c2ncon2)C1 + hydrogen atom, [H] | 413
C-H: CC(C)(C)C1CCC(OC(=O)c2n[c]on2)C1 + hydrogen atom, [H] | 500
C-H: CC(C)(C)C1[CH]C(OC(=O)c2ncon2)CC1 + hydrogen atom, [H] | 405

CC(C)(C)C1CCC1Br:

C-C: methyl radical, [CH3] + C[C](C)C1CCC1Br | 363
C-C: tert-butyl radical, C[C](C)C + BrC1[CH]CC1 | 364
C-Br: CC(C)(C)C1[CH]CC1 + bromine atom, [Br] | 307
C-H: [CH2]C(C)(C)C1CCC1Br + hydrogen atom, [H] | 426
C-H: CC(C)(C)[C]1CCC1Br + hydrogen atom, [H] | 400
C-H: CC(C)(C)C1[CH]CC1Br + hydrogen atom, [H] | 421
C-H: CC(C)(C)C1C[CH]C1Br + hydrogen atom, [H] | 416
C-H: CC(C)(C)C1CC[C]1Br + hydrogen atom, [H] | 409

CC(C)(C)C1CCC1CCCc1nnsn1:

C-C: methyl radical, [CH3] + C[C](C)C1CCC1CCCc1nnsn1 | 363
C-C: tert-butyl radical, C[C](C)C + [CH]1CCC1CCCc1nnsn1 | 372
C-C: CC(C)(C)C1[CH]CC1 + [CH2]CCc1nnsn1 | 382
C-C: [CH2]C1CCC1C(C)(C)C + [CH2]Cc1nnsn1 | 378
C-C: [CH2]CC1CCC1C(C)(C)C + [CH2]c1nnsn1 | 342
C-C: [CH2]CCC1CCC1C(C)(C)C + [c]1nnsn1 | 467
C-H: [CH2]C(C)(C)C1CCC1CCCc1nnsn1 + hydrogen atom, [H] | 428
C-H: CC(C)(C)[C]1CCC1CCCc1nnsn1 + hydrogen atom, [H] | 413
C-H: CC(C)(C)C1[CH]CC1CCCc1nnsn1 + hydrogen atom, [H] | 418
C-H: CC(C)(C)C1C[CH]C1CCCc1nnsn1 + hydrogen atom, [H] | 420
C-H: CC(C)(C)C1CC[C]1CCCc1nnsn1 + hydrogen atom, [H] | 411
C-H: CC(C)(C)C1CCC1[CH]CCc1nnsn1 + hydrogen atom, [H] | 407
C-H: CC(C)(C)C1CCC1C[CH]Cc1nnsn1 + hydrogen atom, [H] | 418
C-H: CC(C)(C)C1CCC1CC[CH]c1nnsn1 + hydrogen atom, [H] | 377

CC(C)(C)C1CCCC(NO)N1:

C-C: methyl radical, [CH3] + C[C](C)C1CCCC(NO)N1 | 364
C-C: tert-butyl radical, C[C](C)C + ONC1CCC[CH]N1 | 321
C-N: CC(C)(C)C1CCC[CH]N1 + [NH]O | 277
N-O: CC(C)(C)C1CCCC([NH])N1 + hydroxyl radical, [OH] | 266
C-H: [CH2]C(C)(C)C1CCCC(NO)N1 + hydrogen atom, [H] | 418
C-H: CC(C)(C)[C]1CCCC(NO)N1 + hydrogen atom, [H] | 383
C-H: CC(C)(C)C1[CH]CCC(NO)N1 + hydrogen atom, [H] | 410
C-H: CC(C)(C)C1C[CH]CC(NO)N1 + hydrogen atom, [H] | 411
C-H: CC(C)(C)C1CC[CH]C(NO)N1 + hydrogen atom, [H] | 414
C-H: CC(C)(C)C1CCC[C](NO)N1 + hydrogen atom, [H] | 377
N-H: CC(C)(C)C1CCCC([N]O)N1 + hydrogen atom, [H] | 341
O-H: CC(C)(C)C1CCCC(N[O])N1 + hydrogen atom, [H] | 313
N-H: CC(C)(C)C1CCCC(NO)[N]1 + hydrogen atom, [H] | 395

CC(C)(C)C1CCCC1(Cl)CSc1ncco1:

C-C: methyl radical, [CH3] + C[C](C)C1CCCC1(Cl)CSc1ncco1 | 339
C-C: tert-butyl radical, C[C](C)C + ClC1(CSc2ncco2)[CH]CCC1 | 317
C-Cl: CC(C)(C)C1CCC[C]1CSc1ncco1 + chlorine atom, [Cl] | 323
C-C: CC(C)(C)C1CCC[C]1Cl + [CH2]Sc1ncco1 | 320
C-S: [CH2]C1(Cl)CCCC1C(C)(C)C + [S]c1ncco1 | 284
C-S: CC(C)(C)C1CCCC1(Cl)C[S] + [c]1ncco1 | 391
C-H: [CH2]C(C)(C)C1CCCC1(Cl)CSc1ncco1 + hydrogen atom, [H] | 420
C-H: CC(C)(C)[C]1CCCC1(Cl)CSc1ncco1 + hydrogen atom, [H] | 372
C-H: CC(C)(C)C1[CH]CCC1(Cl)CSc1ncco1 + hydrogen atom, [H] | 399
C-H: CC(C)(C)C1C[CH]CC1(Cl)CSc1ncco1 + hydrogen atom, [H] | 408
C-H: CC(C)(C)C1CC[CH]C1(Cl)CSc1ncco1 + hydrogen atom, [H] | 397
C-H: CC(C)(C)C1CCCC1(Cl)[CH]Sc1ncco1 + hydrogen atom, [H] | 393
C-H: CC(C)(C)C1CCCC1(Cl)CSc1n[c]co1 + hydrogen atom, [H] | 496
C-H: CC(C)(C)C1CCCC1(Cl)CSc1nc[c]o1 + hydrogen atom, [H] | 507